## Heats of reaction (calculated, gas phase, 298.15 K, ±2 kJ/mol)

| reaction | type | reaction enthalpy (kJ/mol) | Gibbs energy of reaction (kJ/mol) |
| --- | --- | --- | --- |
| COCC(C)C + C → CC + CCCOC | exchange of groups with methane | 19 | 15 |
| COCC=O + C#N → COCC(O)C#N | addition of hydrogen cyanide to the carbonyl group | -66 | -18 |
| COCCN + C → CCN + COC | exchange of groups with methane | 27 | 20 |
| COCCOCOC + ClCl → COCOCC(Cl)OC + Cl | chlorination of a saturated carbon | -144 | -139 |
| COCCOCS + C → CCOC + COCS | exchange of groups with methane | 16 | 9 |
| COCF + ClCl → FCOCCl + Cl | chlorination of a saturated carbon | -128 | -126 |